Calculated positions (Å), relaxed positions (Å), forces (eV/Å, ±0.009) and work on the way back, half of force times distance (eV), distorted molecules. Atoms in the order of the SMILES, hydrogens last

C=CO[C@@H](/C=C\c1ccco1)c1ccncc1

atom x y z x0 y0 z0 Fx Fy Fz work
C1 1.166 -2.446 -1.712 1.152 -2.478 -1.724 0.049 -2.340 0.160 0.036
C2 1.589 -1.386 -2.314 1.633 -1.381 -2.311 2.169 2.069 -2.119 0.050
O3 1.326 -0.093 -1.970 1.433 -0.083 -1.965 2.265 -0.490 -2.227 0.113
C4 0.634 0.159 -0.861 0.607 0.152 -0.830 -5.012 -0.915 2.123 0.104
C5 1.337 -0.214 0.459 1.381 -0.144 0.426 1.696 3.624 -4.919 0.245
C6 0.934 -0.712 1.554 0.966 -0.791 1.524 0.037 -3.173 4.754 0.055
C7 -0.308 -1.422 1.823 -0.315 -1.393 1.807 -0.167 1.072 -0.430 0.020
C8 -0.721 -2.171 2.868 -0.717 -2.147 2.870 1.108 0.002 0.982 0.003
C9 -2.085 -2.464 2.612 -2.087 -2.479 2.645 -0.586 -2.613 3.991 0.086
C10 -2.355 -1.969 1.443 -2.421 -1.904 1.465 -4.609 0.810 -2.320 0.153
O11 -1.396 -1.254 0.957 -1.360 -1.236 0.938 3.328 0.989 -1.006 0.078
C12 0.192 1.642 -0.924 0.197 1.605 -0.856 -1.783 -2.887 3.762 0.177
C13 0.786 2.554 -1.686 0.793 2.537 -1.694 1.382 1.124 -1.333 0.001
C14 0.400 3.886 -1.603 0.362 3.859 -1.636 -1.380 1.514 -0.271 0.010
N15 -0.637 4.337 -0.810 -0.599 4.299 -0.822 2.207 -1.504 -0.742 0.075
C16 -1.146 3.372 0.005 -1.164 3.390 -0.021 -1.239 1.698 0.122 0.025
C17 -0.827 2.038 0.013 -0.806 2.051 0.003 0.853 0.003 -1.004 0.014
H18 0.608 -2.405 -0.827 0.532 -2.465 -0.842 -0.834 -0.096 0.937 0.028
H19 1.478 -3.415 -2.091 1.405 -3.433 -2.155 -0.128 0.231 0.120 -0.001
H20 2.333 -1.412 -3.171 2.263 -1.433 -3.187 -1.323 0.058 1.064 0.037
H21 -0.386 -0.474 -0.889 -0.287 -0.467 -0.900 1.921 1.319 0.010 0.100
H22 2.306 0.263 0.423 2.392 0.243 0.412 0.475 -0.226 0.253 0.021
H23 1.748 -0.842 2.380 1.672 -0.902 2.338 -1.820 0.344 -1.337 0.087
H24 -0.063 -2.440 3.714 -0.100 -2.430 3.705 -0.783 0.153 -0.623 0.018
H25 -2.797 -2.971 3.301 -2.733 -3.065 3.274 0.826 0.320 -0.891 0.023
H26 -3.309 -1.886 0.871 -3.327 -1.869 0.889 0.969 -0.335 0.677 -0.005
H27 1.573 2.214 -2.351 1.567 2.242 -2.385 -0.064 0.351 -0.019 0.005
H28 0.877 4.612 -2.310 0.813 4.603 -2.281 -0.602 -0.504 0.955 0.035
H29 -1.940 3.790 0.655 -1.946 3.755 0.633 0.506 -0.613 -0.289 0.012
H30 -1.382 1.373 0.681 -1.302 1.364 0.677 0.540 0.017 -0.375 0.022

Sum of the work: 1.627 eV. Energy above the relaxed shape: 1.636 eV

N#CCBc1ccncc1

atom x y z x0 y0 z0 Fx Fy Fz work
N1 -1.255 -2.291 -2.618 -1.091 -2.245 -2.531 1.872 0.106 1.387 0.216
C2 -0.282 -2.208 -1.957 -0.138 -2.169 -1.880 0.627 0.197 -0.340 0.036
C3 1.036 -2.040 -1.153 1.059 -2.070 -1.059 -0.694 -0.315 -1.739 -0.085
B4 1.117 -1.017 -0.009 1.213 -0.895 -0.021 -8.255 2.555 -5.280 -0.209
C5 0.193 0.249 0.263 0.222 0.239 0.323 2.079 -0.322 3.475 0.136
C6 -1.006 0.427 -0.302 -1.040 0.427 -0.258 -3.716 2.729 -0.466 0.053
C7 -1.953 1.574 0.120 -1.829 1.494 0.152 14.679 -4.170 5.465 1.164
N8 -1.560 2.311 1.127 -1.459 2.376 1.086 -1.861 0.709 -1.021 -0.050
C9 -0.350 2.180 1.658 -0.259 2.204 1.646 1.850 -3.315 -1.205 0.052
C10 0.602 1.181 1.417 0.600 1.170 1.303 -0.423 -1.340 -3.603 0.213
H11 1.085 -2.831 -0.418 1.177 -3.002 -0.498 0.147 -1.440 -0.202 0.138
H12 2.021 -2.058 -1.796 1.934 -2.037 -1.717 -2.194 -0.130 1.160 0.140
H13 1.973 -0.896 0.416 2.249 -0.910 0.573 8.821 0.230 4.752 1.589
H14 -1.347 -0.204 -1.108 -1.413 -0.240 -1.021 -0.068 -0.097 -0.012 0.003
H15 -2.731 1.600 -0.297 -2.804 1.652 -0.289 -11.354 1.112 -5.524 0.421
H16 -0.140 2.849 2.358 0.021 2.927 2.401 0.803 2.903 2.948 0.241
H17 1.718 1.076 1.701 1.560 1.081 1.792 -2.314 0.587 0.204 0.194

Sum of the work: 4.253 eV. Energy above the relaxed shape: 3.996 eV